**Deprotonation enthalpies (calculated, isolated molecules, 298.15 K, machine-learned potential, ±3 kJ/mol)**

Cc1nc(OCC(=O)F)oc1NC(=O)c1ncnc(F)n1:

ion formed,atom,deprotonation enthalpy (kJ/mol)
Cc1nc(OCC(=O)F)oc1[N-]C(=O)c1ncnc(F)n1,N,1378.2
Cc1nc(O[CH-]C(=O)F)oc1NC(=O)c1ncnc(F)n1,C,1467.1

CC(C)c1cnc(S(C)(=O)=O)nc1:

ion formed,atom,deprotonation enthalpy (kJ/mol)
[CH2-]S(=O)(=O)c1ncc(C(C)C)cn1,C,1532.1